## Geometry, computed (isolated molecules, Å, at the energy minimum)

18
C5H11NO
N 0.542 1.769 -1.831
H 1.261 -1.310 1.645
C 0.113 0.558 -1.126
H 0.782 -0.296 -1.264
H 0.626 -3.509 0.854
H 1.536 1.916 -1.710
C -0.057 -2.676 0.779
H -1.030 -2.867 0.346
O -0.862 2.006 0.513
H -1.583 -0.528 0.721
C 0.277 -1.461 1.213
H 0.376 1.689 -2.823
H -0.649 2.586 -0.229
C -0.020 0.883 0.352
C -0.617 -0.263 1.153
H -0.873 0.281 -1.503
H 0.981 1.111 0.750
H -0.804 0.113 2.161

Structure: C=CC[C@H](O)CN

45
C13H22N6O3S
H -0.085 1.728 3.569
C -0.767 2.026 2.774
C 0.479 0.849 0.999
C 0.954 1.444 -2.438
N 1.344 0.703 -1.356
H 0.312 -3.115 -2.276
N 0.995 2.492 -4.364
H 2.681 1.523 -3.708
H -2.139 -0.912 0.415
C -0.710 -2.825 -2.011
O -0.708 -1.470 -1.572
H 0.370 -0.604 3.454
C -1.539 -1.333 1.223
C -1.627 -2.921 -3.204
O -0.307 -1.840 0.692
C -0.883 0.925 1.729
H -1.735 2.241 3.224
H -2.641 -2.636 -2.928
C -0.208 3.220 2.023
C 0.298 0.294 -0.420
N -0.174 2.582 -3.848
H 0.219 3.971 2.683
N 1.736 1.769 -3.484
H -1.289 -2.258 -3.998
H -2.186 -0.394 4.541
C 2.699 0.497 -1.112
H -0.783 -1.943 3.416
C 3.252 -0.262 -0.161
S 1.128 2.554 0.979
O -1.232 -0.311 4.609
H 4.327 -0.283 -0.085
H -0.965 3.688 1.396
C 0.146 -1.238 -0.495
H 1.113 -1.711 -0.678
H -2.047 -2.197 1.643
H 1.162 0.232 1.579
H -1.623 1.253 0.991
H 3.349 1.063 -1.765
H -1.645 -3.942 -3.583
N -0.246 1.945 -2.647
C -0.692 -0.855 3.426
H -1.045 -3.474 -1.199
H 2.687 -0.846 0.547
N -1.362 -0.351 2.247
H -0.616 0.724 -0.826

Structure: C=CN(c1nnn[nH]1)[C@H]1[C@H](OCC)OCN(CO)[C@H]2CCS[C@H]12

45
C13H22N6O3S
C -0.070 -2.858 -3.027
H -1.610 -1.237 2.812
O -1.154 2.906 -1.483
S 2.569 -0.115 0.691
H 3.307 3.134 -0.820
H 3.202 2.114 1.384
H -0.838 -0.918 -2.806
C 3.480 1.460 0.558
H 1.270 2.009 -1.961
H -0.081 3.163 1.710
H -3.404 -2.549 1.690
H -2.591 0.236 2.663
C -2.383 -0.739 2.219
H -0.023 -0.226 1.664
N -0.328 -4.547 0.872
O -0.936 1.490 1.004
C -0.044 -0.162 -0.515
H 4.546 1.254 0.620
O -1.889 -0.560 0.891
C -0.680 0.101 0.855
C -0.382 -1.768 -2.316
H 3.608 1.562 -1.585
C -0.093 3.591 -0.832
C 3.079 2.070 -0.776
H 1.783 -0.176 -1.563
H -1.646 2.455 -0.787
H -4.389 -1.087 1.537
H 0.446 -3.710 -2.612
H 0.456 4.094 -1.624
N -0.190 -1.554 -0.951
H -1.052 -4.212 -1.031
C 1.580 1.829 -0.930
C 0.245 2.291 1.147
N -0.556 -3.825 -0.249
N 0.803 2.746 -0.088
C 1.407 0.323 -0.668
N 0.467 -2.527 1.137
H -4.031 -1.750 3.136
C -3.629 -1.583 2.138
C -0.069 -2.585 -0.065
H -0.315 -2.875 -4.076
H -0.490 4.339 -0.142
H -0.634 0.418 -1.229
N 0.274 -3.759 1.686
H 0.987 1.737 1.720

Structure: C=CN(c1nnn[nH]1)[C@H]1[C@H](OCC)OCN(CO)[C@H]2CCS[C@@H]12

45
C13H22N6O3S
C -1.022 0.857 2.247
C -0.743 0.219 -0.710
H -3.604 -0.054 2.987
H -0.286 1.207 -0.649
N -0.365 1.881 1.731
C -2.611 1.293 -1.638
H 2.807 1.763 -2.401
H -3.889 -1.878 3.007
H 3.683 1.192 -0.959
H -3.311 2.616 -0.096
H 1.854 -4.101 0.286
C 2.079 -2.261 -0.876
C 2.102 -0.814 -0.383
N -1.100 2.500 3.695
H -1.997 1.311 -2.541
H -1.863 -2.307 1.811
H 0.790 0.964 -2.926
S 1.494 -2.227 1.772
N -0.436 2.871 2.664
H -1.667 2.959 -0.625
H 3.351 -3.214 0.599
N -1.485 1.224 3.455
C 0.931 0.013 -2.398
H -0.703 -1.670 0.166
C -0.375 -0.679 0.474
H 1.377 0.143 1.397
H -1.984 0.689 4.142
H 3.090 -0.644 0.050
C 1.124 -0.730 0.800
O -0.276 -0.465 -1.865
C -2.119 -1.294 2.088
H 1.243 -0.748 -3.117
C 3.085 0.882 -1.817
H 1.115 -2.484 -1.333
N -1.141 -0.380 1.687
O -2.124 0.283 -0.755
H 4.631 0.424 -2.941
C -3.255 -1.046 2.747
N 1.902 0.255 -1.353
C -2.654 2.649 -0.963
H -3.610 0.972 -1.924
H 2.862 -2.434 -1.612
O 3.839 -0.024 -2.635
H -3.032 3.400 -1.657
C 2.292 -3.111 0.371

Structure: C=CN(c1nnn[nH]1)[C@H]1[C@H](OCC)OCN(CO)[C@@H]2CCS[C@H]12

15
C5H5N3O2
H -1.001 2.184 -0.462
C -2.418 -0.248 -2.046
H 2.772 -1.585 2.010
H -3.221 -0.438 -2.743
H 1.979 -0.178 2.776
N -1.733 -1.319 -1.656
O 0.905 1.423 1.003
C -1.226 1.188 -0.816
O 1.279 -0.791 0.919
N -0.731 -1.143 -0.797
H 3.099 0.072 1.425
C 0.640 0.321 0.588
C -0.478 0.091 -0.379
C 2.356 -0.599 1.848
N -2.221 1.022 -1.670

Structure: COC(=O)c1cncnn1

21
C6H8N4O2S
N 2.289 -1.304 0.707
N 1.562 -3.051 2.260
H 1.396 1.879 -0.793
C 0.598 1.238 -0.445
H -0.224 2.482 1.089
C 0.594 -0.135 -1.029
C -0.430 0.848 -1.500
H -3.412 -0.157 -0.323
O 0.143 -1.212 -0.228
H -1.882 -0.990 -0.285
H -0.262 1.248 -2.489
C -1.896 0.879 -1.169
H 1.009 1.350 1.656
H 1.381 -0.429 -1.709
N -2.430 -0.186 -0.527
O -2.555 1.851 -1.487
H -0.620 0.781 1.278
N 0.601 -2.670 1.487
C 0.165 1.471 0.978
C 1.038 -1.692 0.631
S 2.935 -2.198 1.898

Structure: C[C@H]1[C@@H](Oc2nnsn2)[C@H]1C(N)=O